## Bonds broken and formed (calculated, gas phase, 298.15 K, bond dissociation enthalpies in kJ/mol, machine-learned potential, ±2 kJ/mol)

CCc1cc(OC)no1 + ClCl -> Cl + CCc1cc(OCCl)no1; broken H-C in CCc1cc(OC)no1 416.3, Cl-Cl in ClCl 242.0; formed H-Cl in Cl 431.1, C-Cl in CCc1cc(OCCl)no1 345.8; ΔH 658.3 - 776.9 = -118.6 kJ/mol

CN(C)c1cc(F)no1 + [H][H] -> F + CN(C)c1ccno1; broken F-C in CN(C)c1cc(F)no1 533.0, H-H in [H][H] 435.4; formed F-H in F 570.3, C-H in CN(C)c1ccno1 484.0; ΔH 968.4 - 1054.3 = -85.9 kJ/mol

COc1cc(C=O)no1 + S -> CS + O=Cc1cc(O)on1; broken C-O in COc1cc(C=O)no1 243.0, S-H in S 380.5; formed C-S in CS 311.1, O-H in O=Cc1cc(O)on1 334.5; ΔH 623.5 - 645.6 = -22.1 kJ/mol

COc1cc(N)on1 + Br -> CBr + Nc1cc(O)no1; broken C-O in COc1cc(N)on1 285.9, Br-H in Br 364.7; formed C-Br in CBr 293.5, O-H in Nc1cc(O)no1 379.1; ΔH 650.6 - 672.6 = -22.0 kJ/mol